# Computed bond strengths (isolated molecules, 298.15 K, ±0.5 kcal/mol)

## CC(C)CCC(C)C1CC1

bond: radicals formed; bond dissociation enthalpy (kcal/mol)
C-C: [CH3] (methyl radical) + C[CH]CCC(C)C1CC1; 88.1
C-C: C[CH]C (isopropyl radical) + [CH2]CC(C)C1CC1; 86.8
C-C: [CH2]C(C)C + [CH2]C(C)C1CC1; 88.6
C-C: [CH2]CC(C)C + C[CH]C1CC1; 85.8
C-C: CC(C)CC[CH]C1CC1 + [CH3] (methyl radical); 86.4
C-C: C[CH]CCC(C)C + [CH]1CC1; 97.1
C-H: [CH2]C(C)CCC(C)C1CC1 + [H] (hydrogen atom); 101.8
C-H: C[C](C)CCC(C)C1CC1 + [H] (hydrogen atom); 96.6
C-H: CC(C)[CH]CC(C)C1CC1 + [H] (hydrogen atom); 98.6
C-H: CC(C)C[CH]C(C)C1CC1 + [H] (hydrogen atom); 98.7
C-H: C[C](CCC(C)C)C1CC1 + [H] (hydrogen atom); 95.8
C-H: [CH2]C(CCC(C)C)C1CC1 + [H] (hydrogen atom); 101.8
C-H: CC(C)CCC(C)[C]1CC1 + [H] (hydrogen atom); 106.4
C-H: CC(C)CCC(C)C1[CH]C1 + [H] (hydrogen atom); 108.8

## Oc1cncnc1CC(C=Cc1ncsn1)Cc1cnns1

C-O: [OH] (hydroxyl radical) + [c]1cncnc1CC(C=Cc1ncsn1)Cc1cnns1; 115.4
C-C: Oc1[c]ncnc1 + [CH2]C(C=Cc1ncsn1)Cc1cnns1; 104.0
C-C: [CH2]c1ncncc1O + [CH](C=Cc1ncsn1)Cc1cnns1; 66.4
C-C: Oc1cncnc1C[CH]Cc1cnns1 + [CH]=Cc1ncsn1; 106.3
C-C: [CH]=CC(Cc1cnns1)Cc1ncncc1O + [c]1ncsn1; 124.3
C-C: Oc1cncnc1C[CH]C=Cc1ncsn1 + [CH2]c1cnns1; 64.2
C-C: [CH2]C(C=Cc1ncsn1)Cc1ncncc1O + [c]1cnns1; 110.8
O-H: [O]c1cncnc1CC(C=Cc1ncsn1)Cc1cnns1 + [H] (hydrogen atom); 91.9
C-H: Oc1[c]ncnc1CC(C=Cc1ncsn1)Cc1cnns1 + [H] (hydrogen atom); 107.6
C-H: Oc1cn[c]nc1CC(C=Cc1ncsn1)Cc1cnns1 + [H] (hydrogen atom); 110.0
C-H: Oc1cncnc1[CH]C(C=Cc1ncsn1)Cc1cnns1 + [H] (hydrogen atom); 93.2
C-H: Oc1cncnc1C[C](C=Cc1ncsn1)Cc1cnns1 + [H] (hydrogen atom); 84.8
C-H: Oc1cncnc1CC([C]=Cc1ncsn1)Cc1cnns1 + [H] (hydrogen atom); 107.9
C-H: Oc1cncnc1CC(C=[C]c1ncsn1)Cc1cnns1 + [H] (hydrogen atom); 110.5
C-H: Oc1cncnc1CC(C=Cc1n[c]sn1)Cc1cnns1 + [H] (hydrogen atom); 113.2
C-H: Oc1cncnc1CC([CH]c1cnns1)C=Cc1ncsn1 + [H] (hydrogen atom); 89.5
C-H: Oc1cncnc1CC(C=Cc1ncsn1)Cc1[c]nns1 + [H] (hydrogen atom); 115.1

## N#Cc1cccnc1C#N

C-C: [C]#N + N#Cc1[c]cccn1; 130.3
C-C: N#Cc1[c]nccc1 + [C]#N; 123.5
C-H: N#Cc1[c]ccnc1C#N + [H] (hydrogen atom); 114.8
C-H: N#Cc1c[c]cnc1C#N + [H] (hydrogen atom); 114.6
C-H: N#Cc1cc[c]nc1C#N + [H] (hydrogen atom); 109.0